(BN)3 clusters (±0.5 kcal/mol), calculated

isomer,shape,neighbours per atom,relative energy (kcal/mol)
A,flat,2.0,0
B,straight,1.7,82
C,flat,2.0,97
D,flat,2.0,99
E,flat,2.3,109
F,flat,2.0,114
G,flat,2.7,115
H,straight,1.7,122

Isomer A (Å):
B 0.425 0.932 -0.826
B 0.629 -0.801 -0.106
N -0.907 1.100 -1.015
B -1.092 -0.150 -0.526
N -0.622 -1.313 -0.012
N 1.490 0.194 -0.430

Neighbours:
B: 3 with 2 N
N: 3 with 2 B

Isomer B (Å):
atom,x,y,z
B,-2.880,4.624,3.380
N,-2.126,3.931,2.655
B,0.244,1.702,0.363
B,-1.310,3.174,1.869
N,1.020,0.947,-0.396
N,-0.551,2.473,1.140

Neighbours:
B: 2 with 2 N, 1 with 1 N
N: 2 with 2 B, 1 with 1 B

Isomer C (Å):
N (-0.57, 1.77, -0.51); N (0.34, -0.64, -1.09); B (0.98, -1.69, -0.83); B (-1.20, 1.86, -1.72); N (-1.16, 0.88, -2.66); B (-0.37, 0.52, -1.38)

Neighbours:
B: 1 with 1 N, 1 with 2 N, 1 with 3 N
N: 3 with 2 B

* * *

(BN)4 clusters (machine-learned potential, ±0.5 kcal/mol)

isomer: A, B, C, D, E, F, G
shape: flat, flat, flat, flattened, straight, long, flattened
neighbours per atom: 2.0, 2.0, 2.0, 2.2, 1.8, 2.2, 2.2
relative energy (kcal/mol): 0, 107, 112, 115, 120, 122, 126

Isomer A (Å):
B 0.163 -1.008 0.177
N -0.679 -0.412 1.030
N 2.807 0.615 0.055
B 1.965 1.211 0.908
N 1.181 -1.388 -0.606
B 0.033 0.642 1.449
B 2.094 -0.438 -0.364
N 0.947 1.591 1.692

Neighbours:
B: 4 with 2 N
N: 4 with 2 B

Isomer B (Å):
B 0.310 -1.423 -0.785
N 0.726 3.806 -0.174
N -0.004 -1.270 0.511
B 0.529 1.300 -0.463
B 0.722 0.266 -1.672
B 0.152 0.058 0.477
N 0.638 2.694 -0.302
N 0.666 -1.026 -2.016

Neighbours:
B: 2 with 1 B and 1 N, 1 with 2 N, 1 with 2 B and 1 N
N: 2 with 2 B, 1 with 1 N, 1 with 1 B and 1 N

Isomer C (Å):
8
B4N4
N      -0.029     -2.029      0.033
B       1.456      1.032      0.164
N       1.096     -1.315      0.200
B      -0.576      1.116     -0.192
N      -1.496      0.177     -0.312
B      -0.893     -1.014     -0.158
N       0.512      1.918     -0.039
B       2.009     -0.452      0.324

Neighbours:
B: 2 with 1 B and 1 N, 2 with 2 N
N: 2 with 1 B and 1 N, 2 with 2 B

* * *

(CdS)2 clusters (±0.05 eV)

isomer: A, B, C, D, E, F
shape: flat, flat, flat, flat, flat, flat
neighbours per atom: 2.0, 1.5, 1.5, 2.5, 1.5, 2.0
relative energy (eV): 0.0, 0.6, 0.9, 1.2, 1.5, 1.5

Isomer A (Å):
4
Cd2S2
Cd      1.554     -0.236     -0.226
Cd     -1.139     -0.587      0.186
S       0.137      1.315      0.993
S       0.278     -2.138     -1.034

Neighbours:
Cd: 2 with 2 S
S: 2 with 2 Cd

Isomer B (Å):
4
Cd2S2
Cd      0.157     -0.908     -1.876
Cd     -0.473     -0.313      0.727
S      -1.980      1.348     -0.388
S      -1.519      0.898     -2.325

Neighbours:
Cd: 2 with 1 S
S: 2 with 1 Cd and 1 S

Isomer C (Å):
S 2.291 -0.296 2.864
Cd -1.687 2.772 0.748
S -2.095 1.169 2.505
Cd 0.098 0.455 2.665

Neighbours:
Cd: 1 with 1 S, 1 with 2 S
S: 1 with 1 Cd, 1 with 2 Cd

* * *

(CdSe)5 clusters (from a machine-learned potential, ±0.5 kcal/mol)

| isomer | shape | neighbours per atom | relative energy (kcal/mol) |
| --- | --- | --- | --- |
| A | compact | 2.8 | 0 |
| B | flattened | 2.0 | 4 |
| C | flat | 2.0 | 7 |
| D | flattened | 2.2 | 12 |
| E | long | 2.4 | 13 |

Isomer A (Å):
Se 1.639 -0.859 0.376
Se 0.574 2.032 -2.426
Cd 2.039 1.673 -0.317
Cd 0.874 -0.570 -2.106
Se 3.015 -1.116 -3.548
Se 4.509 3.137 -4.628
Se 4.697 1.663 -0.067
Cd 3.811 -0.621 -1.130
Cd 4.999 2.689 -2.301
Cd 2.700 1.499 -3.934

Neighbours:
Cd: 4 with 3 Se, 1 with 2 Se
Se: 4 with 3 Cd, 1 with 2 Cd

Isomer B (Å):
Cd -0.720 1.605 3.208
Se 1.541 2.129 2.486
Cd -2.991 -2.427 0.092
Se -1.672 -4.402 0.620
Cd 1.895 -0.006 1.370
Se -4.302 -0.426 -0.369
Se -2.980 1.201 4.025
Cd -3.660 0.415 1.825
Cd 0.397 -3.132 0.412
Se 2.541 -2.015 0.156

Neighbours:
Cd: 5 with 2 Se
Se: 5 with 2 Cd

Isomer C (Å):
atom,x,y,z
Cd,3.126,-0.070,-0.024
Se,3.381,2.347,-0.030
Cd,1.022,2.931,-0.002
Se,-1.196,3.925,0.022
Cd,-2.484,1.864,0.031
Se,-4.112,0.059,0.035
Cd,-2.549,-1.802,0.034
Se,-1.337,-3.909,0.029
Cd,0.916,-2.995,0.006
Se,3.294,-2.495,-0.022

Neighbours:
Cd: 5 with 2 Se
Se: 5 with 2 Cd

* * *

(NaBr)3 clusters (±0.5 kcal/mol)

isomer,shape,neighbours per atom,relative energy (kcal/mol)
A,flat,2.0,0
B,flat,2.3,1
C,compact,2.7,4
D,compact,2.3,5

Isomer A (Å):
6
Na3Br3
Br     -1.736     -2.600     -1.436
Br     -2.437     -1.649      3.387
Na     -2.932     -1.738      0.775
Br      1.721     -3.891      1.871
Na      0.529     -3.609     -0.487
Na     -0.048     -2.805      3.532

Neighbours:
Br: 3 with 2 Na
Na: 3 with 2 Br

Isomer B (Å):
atom,x,y,z
Na,-0.578,1.162,6.390
Br,-0.513,-1.786,11.526
Na,-2.791,-1.537,10.249
Br,1.794,1.004,7.501
Na,0.452,-0.411,9.391
Br,-2.291,-0.187,7.974

Neighbours:
Br: 2 with 2 Na, 1 with 3 Na
Na: 2 with 2 Br, 1 with 3 Br

Isomer C (Å):
atom,x,y,z
Na,0.929,0.645,1.283
Na,-1.803,-0.184,0.407
Br,0.317,0.268,-1.537
Br,-1.246,2.578,1.126
Br,-0.401,-1.438,2.308
Na,-0.495,2.799,-1.416

Neighbours:
Br: 2 with 3 Na, 1 with 2 Na
Na: 2 with 3 Br, 1 with 2 Br

* * *

(NaOH)2 clusters (±0.5 kcal/mol)

isomer,shape,neighbours per atom,relative energy (kcal/mol)
A,flat,2.0,0
B,flat,1.7,37
C,long,2.7,108
D,compact,2.7,118
E,flat,2.3,119

Isomer A (Å):
atom,x,y,z
O,1.623,-0.257,0.221
Na,-0.236,-1.192,0.610
O,-1.434,0.310,-0.278
H,2.547,-0.421,0.384
Na,0.424,1.245,-0.668
H,-2.359,0.483,-0.429

Neighbours:
H: 2 with 1 O
Na: 2 with 2 O
O: 2 with 1 H and 2 Na

Isomer B (Å):
O (-1.35, 0.91, -0.13); H (-0.86, 0.50, -0.86); H (-0.74, -2.08, -2.76); Na (-2.21, -1.09, -0.43); O (-1.14, -1.61, -2.03); Na (-0.95, 2.88, 0.05)

Neighbours:
H: 2 with 1 O
Na: 1 with 2 O, 1 with 1 O
O: 1 with 1 H and 2 Na, 1 with 1 H and 1 Na

Isomer C (Å):
6
Na2H2O2
H      -1.018     -0.961      1.595
Na     -0.768     -0.248     -0.348
Na      0.454      0.425      2.107
O       1.056      0.946      0.041
O      -0.111      1.860      0.372
H       0.216      2.676     -0.010

Neighbours:
H: 1 with 2 Na, 1 with 1 O
Na: 2 with 1 H and 2 O
O: 1 with 2 Na and 1 O, 1 with 1 H and 2 Na and 1 O